**Calculated bond strengths (gas phase, 298.15 K, some bonds left out, ±0.4 kcal/mol)**

N#CNc1cc(C(O)c2nncs2)cc([N+](=O)[O-])c1COCN

bond: radicals formed, bond dissociation enthalpy (kcal/mol)
C-N: [C]#N + [NH]c1cc(C(O)c2nncs2)cc([N+](=O)[O-])c1COCN, 104.8
C-N: N#C[NH] + NCOCc1[c]cc(C(O)c2nncs2)cc1[N+](=O)[O-], 95.2
C-C: N#CNc1c[c]cc([N+](=O)[O-])c1COCN + O[CH]c1nncs1, 89.0
C-O: N#CNc1cc([CH]c2nncs2)cc([N+](=O)[O-])c1COCN + [OH], 75.5
C-C: N#CNc1cc([CH]O)cc([N+](=O)[O-])c1COCN + [c]1nncs1, 88.8
C-C: N#CNc1[c]c([N+](=O)[O-])cc(C(O)c2nncs2)c1 + [CH2]OCN, 103.0
C-O: [CH2]c1c(NC#N)cc(C(O)c2nncs2)cc1[N+](=O)[O-] + NC[O], 76.6
C-O: N#CNc1cc(C(O)c2nncs2)cc([N+](=O)[O-])c1C[O] + [CH2]N, 85.1
C-N: [CH2]OCc1c(NC#N)cc(C(O)c2nncs2)cc1[N+](=O)[O-] + [NH2], 90.2
N-H: N#C[N]c1cc(C(O)c2nncs2)cc([N+](=O)[O-])c1COCN + [H], 91.3
C-H: N#CNc1[c]c(C(O)c2nncs2)cc([N+](=O)[O-])c1COCN + [H], 113.4
C-H: N#CNc1cc([C](O)c2nncs2)cc([N+](=O)[O-])c1COCN + [H], 72.4
O-H: N#CNc1cc(C([O])c2nncs2)cc([N+](=O)[O-])c1COCN + [H], 108.4
C-H: N#CNc1cc(C(O)c2nn[c]s2)cc([N+](=O)[O-])c1COCN + [H], 113.8
C-H: N#CNc1cc(C(O)c2nncs2)[c]c([N+](=O)[O-])c1COCN + [H], 118.0
C-H: N#CNc1cc(C(O)c2nncs2)cc([N+](=O)[O-])c1[CH]OCN + [H], 83.2
C-H: N#CNc1cc(C(O)c2nncs2)cc([N+](=O)[O-])c1CO[CH]N + [H], 97.5
N-H: N#CNc1cc(C(O)c2nncs2)cc([N+](=O)[O-])c1COC[NH] + [H], 101.3

N#Cc1cccc(OCF)c1

C-C: [C]#N + FCOc1c[c]ccc1, 133.1
C-O: N#Cc1c[c]ccc1 + [O]CF, 98.5
C-O: N#Cc1cccc([O])c1 + [CH2]F, 75.7
C-F: [CH2]Oc1cccc(C#N)c1 + [F], 115.3
C-H: N#Cc1[c]ccc(OCF)c1 + [H], 115.5
C-H: N#Cc1c[c]cc(OCF)c1 + [H], 113.5
C-H: N#Cc1cc[c]c(OCF)c1 + [H], 113.9
C-H: N#Cc1cccc(O[CH]F)c1 + [H], 100.3
C-H: N#Cc1[c]c(OCF)ccc1 + [H], 115.3

Nc1cocc1N

C-N: [NH2] + Nc1[c]coc1, 108.0
N-H: [NH]c1cocc1N + [H], 85.1
C-H: Nc1[c]occ1N + [H], 119.8

O=C1OC(F)CC1O

C-F: O=C1O[CH]CC1O + [F], 117.6
C-O: O=C1[CH]CC(F)O1 + [OH], 89.4
C-H: O=C1O[C](F)CC1O + [H], 102.3
C-H: O=C1OC(F)[CH]C1O + [H], 103.8
C-H: O=C1OC(F)C[C]1O + [H], 85.0
O-H: [O]C1CC(F)OC1=O + [H], 109.4

NCOCC1CC1

C-N: [NH2] + [CH2]OCC1CC1, 87.7
C-O: [CH2]N + [O]CC1CC1, 83.1
C-O: NC[O] + [CH2]C1CC1, 82.4
C-C: [CH2]OCN + [CH]1CC1, 95.0
N-H: [NH]COCC1CC1 + [H], 102.7
C-H: N[CH]OCC1CC1 + [H], 95.5
C-H: NCO[CH]C1CC1 + [H], 93.3
C-H: NCOC[C]1CC1 + [H], 107.0
C-H: NCOCC1[CH]C1 + [H], 108.9

CS(=O)(=O)CC(N)CCc1ccccc1

C-S: [CH3] + NC(CCc1ccccc1)C[S](=O)=O, 72.3
C-S: C[S](=O)=O + [CH2]C(N)CCc1ccccc1, 73.9
C-C: [CH2]S(C)(=O)=O + N[CH]CCc1ccccc1, 87.4
C-N: CS(=O)(=O)C[CH]CCc1ccccc1 + [NH2], 83.4
C-C: CS(=O)(=O)C[CH]N + [CH2]Cc1ccccc1, 80.6
C-C: [CH2]C(N)CS(C)(=O)=O + [CH2]c1ccccc1, 79.7
C-C: [CH2]CC(N)CS(C)(=O)=O + [c]1ccccc1, 103.1
C-H: [CH2]S(=O)(=O)CC(N)CCc1ccccc1 + [H], 104.7
C-H: CS(=O)(=O)[CH]C(N)CCc1ccccc1 + [H], 99.9
C-H: CS(=O)(=O)C[C](N)CCc1ccccc1 + [H], 86.8
N-H: CS(=O)(=O)CC([NH])CCc1ccccc1 + [H], 102.4
C-H: CS(=O)(=O)CC(N)[CH]Cc1ccccc1 + [H], 100.3
C-H: CS(=O)(=O)CC(N)C[CH]c1ccccc1 + [H], 88.3
C-H: CS(=O)(=O)CC(N)CCc1[c]cccc1 + [H], 113.1
C-H: CS(=O)(=O)CC(N)CCc1c[c]ccc1 + [H], 112.5
C-H: CS(=O)(=O)CC(N)CCc1cc[c]cc1 + [H], 112.9

CC=CC(=O)OO

C-C: [CH3] + [CH]=CC(=O)OO, 105.3
C-O: CC=C[C]=O + [O]O, 82.0
O-O: CC=CC([O])=O + [OH], 46.1
C-H: [CH2]C=CC(=O)OO + [H], 86.2
C-H: C[C]=CC(=O)OO + [H], 109.0
C-H: CC=[C]C(=O)OO + [H], 113.8
O-H: CC=CC(=O)O[O] + [H], 97.3

COc1ncco1

C-O: [CH3] + [O]c1ncco1, 56.5
C-O: C[O] + [c]1ncco1, 112.9
C-H: [CH2]Oc1ncco1 + [H], 99.9
C-H: COc1n[c]co1 + [H], 119.0
C-H: COc1nc[c]o1 + [H], 121.9